## Heats of reaction (calculated, isolated molecules, 298.15 K, ±4 kJ/mol)

reaction: type; heat of reaction (kJ/mol)
- CCOCS(=O)(=O)c1cc(F)ccc1C + ClCl -> CCOCS(=O)(=O)c1cc(F)c(Cl)cc1C + Cl: chlorination of the aromatic ring; -111
- CCOC[Si](C)(C)N1CCCCc2cccnc21 + O[N+](=O)[O-] -> CCOC[Si](C)(C)N1CCCCc2c([N+](=O)[O-])ccnc21 + O: nitration of the aromatic ring with nitric acid; -112
- CCOCc1c(C(C)=O)ccc(N)c1NO + O -> CCOCc1c(C(C)(O)O)ccc(N)c1NO: hydration of the carbonyl group; -5
- CCOCc1coc(C(C)OC2(CNc3cn[nH]n3)CCOC2)n1 + ClCl -> CCOCc1coc(C(C)OC2(CNc3n[nH]nc3Cl)CCOC2)n1 + Cl: chlorination of the aromatic ring; -108
- CCOCc1ncco1 + ClCl -> CCOC(Cl)c1ncco1 + Cl: chlorination of a saturated carbon; -128
- CCOCc1nsc([N+](=O)[O-])n1 + ClCl -> CC(Cl)OCc1nsc([N+](=O)[O-])n1 + Cl: chlorination of a saturated carbon; -144